Enthalpies of homolysis (computed, isolated molecules, 298.15 K, some bonds left out, ±0.03 eV)

**C=CCC1C(=O)NC(=O)C1Oc1ccccc1**

| bond | radicals formed | enthalpy of homolysis (eV) |
| --- | --- | --- |
| C-H | C=CCC1C(=O)NC(=O)C1Oc1[c]cccc1 + [H] | 4.972 |
| C-H | C=CCC1C(=O)NC(=O)C1Oc1cc[c]cc1 + [H] | 4.929 |
| C-H | C=CCC1C(=O)NC(=O)C1Oc1c[c]ccc1 + [H] | 4.890 |
| C-H | [CH]=CCC1C(=O)NC(=O)C1Oc1ccccc1 + [H] | 4.828 |
| C-H | C=[C]CC1C(=O)NC(=O)C1Oc1ccccc1 + [H] | 4.709 |
| C-O | C=CCC1C(=O)NC(=O)C1[O] + [c]1ccccc1 | 4.436 |
| C-C | [CH]=C + [CH2]C1C(=O)NC(=O)C1Oc1ccccc1 | 4.426 |
| C-H | C=CC[C]1C(=O)NC(=O)C1Oc1ccccc1 + [H] | 4.022 |
| C-H | C=CCC1[C](Oc2ccccc2)C(=O)NC1=O + [H] | 3.824 |
| C-H | C=C[CH]C1C(=O)NC(=O)C1Oc1ccccc1 + [H] | 3.816 |
| C-C | [CH2]C=C + O=C1[CH]C(Oc2ccccc2)C(=O)N1 | 3.186 |
| C-O | C=CCC1[CH]C(=O)NC1=O + [O]c1ccccc1 | 2.585 |

**COC(=O)C1CCCC(S)N1**

| bond | radicals formed | enthalpy of homolysis (eV) |
| --- | --- | --- |
| C-H | COC(=O)C1[CH]CCC(S)N1 + [H] | 4.383 |
| C-O | C[O] + O=[C]C1CCCC(S)N1 | 4.351 |
| C-H | COC(=O)C1C[CH]CC(S)N1 + [H] | 4.292 |
| N-H | COC(=O)C1CCCC(S)[N]1 + [H] | 4.266 |
| C-H | COC(=O)C1CCC[C](S)N1 + [H] | 3.863 |
| C-O | [CH3] + [O]C(=O)C1CCCC(S)N1 | 3.792 |
| S-H | COC(=O)C1CCCC([S])N1 + [H] | 3.786 |
| C-C | CO[C]=O + SC1CCC[CH]N1 | 3.741 |
| C-S | COC(=O)C1CCC[CH]N1 + [SH] | 3.010 |